Geometry (computed, gas phase, Å, at the energy minimum)

**C[Si](C)(C)[C@@H]1CC[C@@H]2S[C@@H]21, C8H16SSi**

Rotational constants (GHz): 1.580, 0.699, 0.618

26
C[Si](C)(C)[C@@H]1CC[C@@H]2S[C@@H]21
C -2.0144 1.5773 -0.8548
S 2.3771 1.4536 0.3341
H 3.3752 -1.5673 0.2860
C 2.5895 -1.2753 -0.4085
H -2.9558 1.9298 -0.4303
H -0.3242 0.3458 2.5667
H -1.9314 -1.9263 1.1051
H 1.1176 1.4180 -1.7958
H 0.0288 -0.8056 -1.5285
C -2.3740 -1.1664 0.4590
H 1.2374 -1.0476 1.2587
Si -1.2234 0.2926 0.2493
C 1.3582 0.7285 -0.9981
H -1.7915 1.3118 2.4173
H -3.3178 -0.8576 0.9111
H -2.6024 -1.6350 -0.4996
C 0.3454 -0.3267 -0.5903
H 2.6501 -1.9288 -1.2832
C -0.8581 1.0421 1.9192
H 3.4844 0.4090 -1.6127
H -2.2272 1.1766 -1.8472
H -1.3621 2.4440 -0.9750
C 1.1848 -1.3426 0.2113
C 2.7216 0.1531 -0.8908
H 0.7620 -2.3448 0.1678
H -0.2499 1.9418 1.8293

**C[Si](C)(C)[C@@H]1CC[C@H]2S[C@@H]12, C8H16SSi**

Rotational constants (GHz): 1.724, 0.635, 0.589

26
C[Si](C)(C)[C@@H]1CC[C@H]2S[C@@H]12
C 0.1143 -2.4961 -0.6201
C 0.9597 -0.3847 0.2675
C 0.4341 2.6148 0.0797
H 1.3461 2.8021 0.6483
H -2.2753 -0.3193 -0.3010
H 0.0667 1.1305 2.9904
H 0.9554 -2.1757 -2.6050
H 1.3521 0.3890 -1.7688
S 1.5078 -3.1877 0.3225
C -0.8061 0.9949 2.3502
C 0.4132 -1.7519 0.6270
H -1.4964 1.8155 2.5524
H -1.6338 0.7357 -1.5622
H -0.2602 3.4309 0.2865
H -0.4356 -1.1759 -2.1882
H 0.6866 2.6566 -0.9803
Si -0.3263 0.9722 0.5435
C 1.4051 -0.5431 -1.2059
C 0.4823 -1.6203 -1.7973
C -1.8517 0.6674 -0.4957
H -2.6198 1.4083 -0.2681
H -1.3000 0.0700 2.6509
H 2.4363 -0.8882 -1.2421
H -0.2177 -1.8748 1.4972
H -0.7507 -3.1416 -0.6825
H 1.8141 -0.1285 0.9013

**NC(=O)[C@@H](NC(=O)O)C(=O)O, C4H6N2O5**

Rotational constants (GHz): 1.625, 0.882, 0.600

17
NC(=O)[C@@H](NC(=O)O)C(=O)O
N -1.8915 0.3219 -0.7613
C 0.0679 1.3419 1.4194
N 0.3382 0.0871 1.0070
H 0.5309 -1.9382 -2.0590
H 0.1038 2.4059 2.9410
C 0.4506 -0.2618 -0.3886
O -0.4250 2.2174 0.7307
O 0.3723 1.5089 2.7160
O 1.3602 -2.1834 -1.5738
O 2.0865 -1.7637 0.4822
H -1.7107 1.1311 -0.1821
C 1.3717 -1.5013 -0.4492
H 0.9125 -0.4880 1.6091
C -0.8724 -0.4483 -1.1467
O -0.9472 -1.2392 -2.0860
H 0.9774 0.5288 -0.9375
H -2.7252 0.2810 -1.3214

**CO[P@@](=O)(O)OCOC(C)=O, C4H9O6P**

Rotational constants (GHz): 1.918, 0.586, 0.580

20
CO[P@@](=O)(O)OCOC(C)=O
H -2.9734 0.6308 1.7885
O -0.1857 -2.4932 1.3209
H 0.6690 0.8713 -3.7767
H 2.3849 0.7977 -3.3182
O -1.7978 -0.8986 0.0716
O 1.7808 0.4670 -0.7362
C 1.0377 0.1640 -1.8133
O 0.3608 -0.0209 1.0237
O 0.2095 -0.7155 -1.8243
C -2.1683 0.6036 2.5178
H -1.4494 1.3934 2.3124
H 1.3756 2.0815 -2.6687
H -1.3681 -0.9841 -0.7932
H -2.5650 0.7160 3.5201
H 1.6127 -1.3992 0.1493
P -0.7536 -1.1623 1.2197
H 2.3894 -0.0702 1.0827
C 1.5819 -0.3455 0.4148
C 1.3799 1.0390 -2.9763
O -1.5208 -0.6747 2.4854

**C[C@@H]1SCC[C@@H]1C(=O)C[C@H](N)[C@@H]1CC[C@@H]([Si](C)(C)C)CO1, C16H31NO2SSi**

Rotational constants (GHz): 0.514, 0.097, 0.089

52
C[C@@H]1SCC[C@@H]1C(=O)C[C@H](N)[C@@H]1CC[C@@H]([Si](C)(C)C)CO1
H 6.5028 -0.4806 2.0869
O -1.9922 -1.2188 -1.7963
S -5.2792 1.9576 -3.0856
H -3.2263 3.0081 -3.7890
C -5.2672 -0.5605 -1.9251
C -4.6690 0.8319 -1.7768
C -2.8392 0.9083 -3.4143
C 2.2574 -1.6395 1.0627
C 2.5242 -0.2495 1.6546
H 2.3831 -0.3075 2.7421
H 3.8510 2.7943 1.5572
H 1.5647 1.6992 1.5936
H 2.4625 -1.6198 -0.0135
H -6.3532 -0.4988 -1.9541
H 4.6032 -0.5956 -0.9134
H -3.1177 -0.0434 -3.8639
H -3.8740 1.9368 -5.0402
H 5.5118 2.4119 1.9981
H 5.6697 0.7791 -0.6417
H -4.9669 1.2615 -0.8206
C -0.1255 -0.9683 0.7579
N -1.8251 -1.3344 2.4503
H 0.6058 -2.1881 2.3484
H -2.8040 -1.4903 2.6486
H -1.7791 1.0664 -3.6110
H -1.8165 -2.2326 0.5754
C 4.6617 0.3984 -0.4678
H 4.2041 2.0921 3.1355
C -1.6004 -1.2555 1.0099
H -1.5651 -0.4523 2.8749
C 4.4786 2.0706 2.0795
C -2.4752 -0.2103 0.3176
H -4.9845 -1.2031 -1.0886
H 1.6087 0.8509 0.0367
H 2.9292 -2.3812 1.4986
H -2.1759 0.7924 0.6312
H 5.2712 -0.8668 3.2873
H 0.0293 -0.8679 -0.3247
C -3.6879 2.0396 -3.9741
C -3.1327 0.8725 -1.9227
C 1.4807 0.7213 1.1213
C 5.4720 -0.8147 2.2161
H -2.7855 1.8038 -1.4650
H 3.9678 1.0468 -1.0050
H -4.9321 -1.0331 -2.8468
H 5.3990 -1.8254 1.8127
C 0.8038 -2.0469 1.2858
O 0.1516 0.2873 1.3748
Si 4.2872 0.3526 1.3647
C -2.4706 -0.2811 -1.1933
H -3.5167 -0.3310 0.6359
H 0.5808 -2.9864 0.7753